**Bonds broken and formed, computed (gas phase, 298.15 K, bond dissociation enthalpies in kJ/mol, ±1.8 kJ/mol)**

CC(=O)CCN + hydrogen fluoride, F → NF + 2-butanone, CCC(C)=O: ΔH 216.8 kJ/mol
  broken: N-C in CC(=O)CCN 363.7, F-H in hydrogen fluoride, F 570.3
  formed: N-F in NF 291.8, C-H in 2-butanone, CCC(C)=O 425.4

CC(=O)CS + bromine, BrBr → SCBr + CC(=O)Br: ΔH -37.6 kJ/mol
  broken: C-C in CC(=O)CS 320.6, Br-Br in bromine, BrBr 192.5
  formed: C-Br in SCBr 260.7, C-Br in CC(=O)Br 290.0